# Computed deprotonation enthalpies (isolated molecules, 298.15 K, machine-learned potential, ±0.02 eV)

## CN(C=C[N+](=O)[O-])CCC(=O)O

ion formed: atom; deprotonation enthalpy (eV)
CN(C=C[N+](=O)[O-])CCC(=O)[O-]: O; 14.257
CN(C=C[N+](=O)[O-])C[CH-]C(=O)O: C; 14.937

## CN(C=C[N+](=O)[O-])C[N+](=O)[O-]

CN(C=C[N+](=O)[O-])[CH-][N+](=O)[O-]: C; 14.587